# Torsional energies, computed (isolated molecules, the rest relaxed at each angle, atoms numbered as in the SMILES, hydrogens last, ±0.004 eV)

## O=[N+]([O-])[C@@H]1COCO1

O1-N2-C4-C5 angle (degrees): energy (eV)
0: 0.149
30: 0.093
60: 0.029
90: 0.000
120: 0.024
150: 0.103
180: 0.149
210: 0.085
240: 0.030
270: 0.001
300: 0.024
330: 0.114

## CC#Cc1ncccc1OC(C)=O

C9-O10-C11-C12 angle (degrees): energy (eV)
0: 0.145
30: 0.152
60: 0.266
90: 0.385
120: 0.275
150: 0.048
180: 0.002
210: 0.048
240: 0.275
270: 0.385
300: 0.266
330: 0.152

## FC(F)CO[SiH3]

F1-C2-C4-O5 angle (degrees): energy (eV)
0: 0.246
30: 0.142
60: 0.006
90: 0.035
120: 0.106
150: 0.045
180: 0.003
210: 0.045
240: 0.106
270: 0.035
300: 0.006
330: 0.142